Computed conformers (isolated molecules, atoms numbered as in the SMILES, hydrogens last, ±0.4 kJ/mol)

CSCC(=O)N(C)CCC(C)=O

| conformer | shape | ΔE (kJ/mol) |
| --- | --- | --- |
| 1 | C1-S2-C3-C4 -65°; S2-C3-C4-O5 98°; C3-C4-N6-C7 179°; C4-N6-C8-C9 101°; N6-C8-C9-C10 -177° | 0.00 |
| 2 | C1-S2-C3-C4 61°; S2-C3-C4-O5 -98°; C3-C4-N6-C7 -4°; C4-N6-C8-C9 79°; N6-C8-C9-C10 174° | 0.57 |
| 3 | C1-S2-C3-C4 -79°; S2-C3-C4-O5 -86°; C3-C4-N6-C7 18°; C4-N6-C8-C9 69°; N6-C8-C9-C10 62° | 3.38 |
| 4 | C1-S2-C3-C4 63°; S2-C3-C4-O5 -95°; C3-C4-N6-C7 -179°; C4-N6-C8-C9 93°; N6-C8-C9-C10 176° | 4.52 |
| 5 | C1-S2-C3-C4 69°; S2-C3-C4-O5 -12°; C3-C4-N6-C7 -1°; C4-N6-C8-C9 73°; N6-C8-C9-C10 68° | 4.67 |

CSCC(=O)N(C)CNC(C)=O

| conformer | shape | ΔE (kJ/mol) |
| --- | --- | --- |
| 1 | C1-S2-C3-C4 -61°; S2-C3-C4-O5 98°; C3-C4-N6-C7 175°; C4-N6-C8-N9 88°; N6-C8-N9-C10 95° | 0.00 |
| 2 | C1-S2-C3-C4 175°; S2-C3-C4-O5 -98°; C3-C4-N6-C7 -2°; C4-N6-C8-N9 70°; N6-C8-N9-C10 79° | 7.29 |
| 3 | C1-S2-C3-C4 177°; S2-C3-C4-O5 -106°; C3-C4-N6-C7 12°; C4-N6-C8-N9 -67°; N6-C8-N9-C10 -80° | 7.92 |
| 4 | C1-S2-C3-C4 -67°; S2-C3-C4-O5 4°; C3-C4-N6-C7 -10°; C4-N6-C8-N9 66°; N6-C8-N9-C10 78° | 9.51 |
| 5 | C1-S2-C3-C4 179°; S2-C3-C4-O5 3°; C3-C4-N6-C7 -12°; C4-N6-C8-N9 67°; N6-C8-N9-C10 79° | 11.92 |

CSCC(=O)N(C)CSC

| conformer | shape | ΔE (kJ/mol) |
| --- | --- | --- |
| 1 | C1-S2-C3-C4 69°; S2-C3-C4-O5 -97°; C3-C4-N6-C7 -9°; C4-N6-C8-S9 103°; N6-C8-S9-C10 -60° | 0.00 |
| 2 | C1-S2-C3-C4 -62°; S2-C3-C4-O5 104°; C3-C4-N6-C7 -2°; C4-N6-C8-S9 107°; N6-C8-S9-C10 -68° | 2.70 |
| 3 | C1-S2-C3-C4 60°; S2-C3-C4-O5 -99°; C3-C4-N6-C7 -178°; C4-N6-C8-S9 112°; N6-C8-S9-C10 -66° | 5.75 |
| 4 | C1-S2-C3-C4 -58°; S2-C3-C4-O5 97°; C3-C4-N6-C7 -173°; C4-N6-C8-S9 125°; N6-C8-S9-C10 -59° | 8.31 |
| 5 | C1-S2-C3-C4 -62°; S2-C3-C4-O5 95°; C3-C4-N6-C7 175°; C4-N6-C8-S9 -81°; N6-C8-S9-C10 -58° | 8.41 |

CSCC(=O)N(C)Cc1ccc(C(F)(F)F)cc1

| conformer | shape | ΔE (kJ/mol) |
| --- | --- | --- |
| 1 | C1-S2-C3-C4 65°; S2-C3-C4-O5 -100°; C3-C4-N6-C7 -11°; C4-N6-C8-C9 92°; N6-C8-C9-C10 104° | 0.00 |
| 2 | C1-S2-C3-C4 -62°; S2-C3-C4-O5 97°; C3-C4-N6-C7 2°; C4-N6-C8-C9 -96°; N6-C8-C9-C10 -166° | 1.16 |
| 3 | C1-S2-C3-C4 -59°; S2-C3-C4-O5 103°; C3-C4-N6-C7 -11°; C4-N6-C8-C9 93°; N6-C8-C9-C10 -76° | 1.84 |
| 4 | C1-S2-C3-C4 -62°; S2-C3-C4-O5 106°; C3-C4-N6-C7 -3°; C4-N6-C8-C9 103°; N6-C8-C9-C10 -59° | 2.26 |
| 5 | C1-S2-C3-C4 61°; S2-C3-C4-O5 -99°; C3-C4-N6-C7 177°; C4-N6-C8-C9 -126°; N6-C8-C9-C10 -117° | 5.00 |

CSCN(C)C(=O)CBr

| conformer | shape | ΔE (kJ/mol) |
| --- | --- | --- |
| 1 | C1-S2-C3-N4 65°; S2-C3-N4-C5 67°; C3-N4-C6-O7 -6°; N4-C6-C8-Br9 -76° | 0.00 |
| 2 | C1-S2-C3-N4 69°; S2-C3-N4-C5 74°; C3-N4-C6-O7 4°; N4-C6-C8-Br9 70° | 1.90 |
| 3 | C1-S2-C3-N4 -66°; S2-C3-N4-C5 -70°; C3-N4-C6-O7 -180°; N4-C6-C8-Br9 77° | 5.95 |
| 4 | C1-S2-C3-N4 -60°; S2-C3-N4-C5 106°; C3-N4-C6-O7 -178°; N4-C6-C8-Br9 -81° | 8.91 |
| 5 | C1-S2-C3-N4 176°; S2-C3-N4-C5 -85°; C3-N4-C6-O7 -175°; N4-C6-C8-Br9 79° | 9.57 |

CSCN(C)C(=O)CC(C)=O

| conformer | shape | ΔE (kJ/mol) |
| --- | --- | --- |
| 1 | C1-S2-C3-N4 67°; S2-C3-N4-C5 68°; C3-N4-C6-O7 -6°; N4-C6-C8-C9 83°; C6-C8-C9-C10 73° | 0.00 |
| 2 | C1-S2-C3-N4 -79°; S2-C3-N4-C5 -75°; C3-N4-C6-O7 -1°; N4-C6-C8-C9 77°; C6-C8-C9-C10 47° | 2.48 |
| 3 | C1-S2-C3-N4 63°; S2-C3-N4-C5 53°; C3-N4-C6-O7 166°; N4-C6-C8-C9 89°; C6-C8-C9-C10 69° | 2.92 |
| 4 | C1-S2-C3-N4 68°; S2-C3-N4-C5 70°; C3-N4-C6-O7 -175°; N4-C6-C8-C9 -84°; C6-C8-C9-C10 -73° | 3.22 |
| 5 | C1-S2-C3-N4 -66°; S2-C3-N4-C5 -66°; C3-N4-C6-O7 7°; N4-C6-C8-C9 171°; C6-C8-C9-C10 78° | 5.43 |